Distorted molecules, computed positions (Å), displacements from the relaxed shape (Å), forces (eV/Å, ±0.009) and work on the way back, half of force times distance (eV). Atoms in the order of the SMILES, hydrogens last

C=C(CO/C=C/c1ccc(C)cc1)OC(C)=O:

{"atoms": ["C", "C", "C", "O", "C", "C", "C", "C", "C", "C", "C", "C", "C", "O", "C", "C", "O", "H", "H", "H", "H", "H", "H", "H", "H", "H", "H", "H", "H", "H", "H", "H", "H"],
 "positions": [[2.01, -2.45, 1.4], [1.94, -2.6, 0.09], [2.44, -1.67, -0.96], [2.94, -0.46, -0.43], [2.03, 0.51, -0.15], [0.7, 0.41, -0.19], [-0.21, 1.53, 0.12], [0.18, 2.87, 0.06], [-0.72, 3.88, 0.39], [-2.03, 3.6, 0.77], [-3.0, 4.7, 1.09], [-2.42, 2.26, 0.81], [-1.53, 1.24, 0.49], [1.44, -3.8, -0.45], [0.14, -3.67, -0.97], [-0.19, -5.07, -1.57], [-0.49, -2.76, -0.96], [1.63, -3.21, 2.07], [2.44, -1.55, 1.81], [3.28, -2.14, -1.48], [1.65, -1.47, -1.69], [2.54, 1.42, 0.15], [0.22, -0.54, -0.42], [1.18, 3.13, -0.26], [-0.39, 4.91, 0.34], [-2.48, 5.59, 1.43], [-3.58, 4.97, 0.2], [-3.7, 4.39, 1.86], [-3.43, 2.01, 1.1], [-1.85, 0.21, 0.52], [0.05, -5.88, -0.88], [0.4, -5.23, -2.48], [-1.24, -5.07, -1.81]],
 "displacements": [[0.0, 0.0, 0.0], [0.0, 0.0, 0.0], [0.0, 0.0, 0.0], [0.0, 0.0, 0.0], [0.0, 0.0, 0.0], [0.0, 0.0, 0.0], [0.0, 0.0, 0.0], [0.0, 0.0, 0.0], [0.0, 0.0, 0.0], [0.0, 0.0, 0.0], [0.0, 0.0, 0.0], [0.0, 0.0, 0.0], [0.0, 0.0, 0.0], [0.0, 0.0, 0.0], [-0.05, 0.08, 0.0], [0.0, 0.0, 0.0], [0.0, 0.0, 0.0], [0.0, 0.0, 0.0], [0.0, 0.0, 0.0], [0.0, 0.0, 0.0], [0.0, 0.0, 0.0], [0.0, 0.0, 0.0], [0.0, 0.0, 0.0], [0.0, 0.0, 0.0], [0.0, 0.0, 0.0], [0.0, 0.0, 0.0], [0.0, 0.0, 0.0], [0.0, 0.0, 0.0], [0.0, 0.0, 0.0], [0.0, 0.0, 0.0], [0.0, 0.0, 0.0], [0.0, 0.0, 0.0], [0.0, 0.0, 0.0]],
 "forces": [[0.02, 0.11, 0.04], [0.15, -0.33, -0.02], [0.05, 0.0, 0.08], [-0.03, 0.06, -0.01], [0.06, -0.04, -0.02], [-0.03, -0.01, -0.02], [0.02, 0.02, -0.01], [-0.01, -0.01, 0.01], [0.02, 0.0, -0.02], [-0.02, 0.01, 0.02], [-0.01, 0.0, -0.01], [0.0, -0.01, 0.0], [-0.03, 0.0, 0.0], [-0.67, 0.93, -0.06], [6.29, -10.28, -0.52], [-0.24, 1.03, 0.18], [-5.53, 8.31, 0.24], [0.01, -0.02, -0.01], [-0.01, 0.02, 0.03], [-0.03, 0.0, 0.0], [0.0, 0.02, -0.04], [-0.01, 0.0, 0.0], [0.03, 0.05, 0.02], [0.0, 0.0, 0.0], [0.0, -0.02, 0.0], [0.0, 0.0, 0.0], [0.01, -0.01, 0.01], [0.0, 0.0, 0.0], [0.01, 0.0, 0.0], [0.0, 0.01, 0.01], [0.02, 0.19, 0.1], [0.0, 0.13, 0.06], [-0.07, -0.17, -0.08]],
 "work": [[0.0], [0.0], [0.0], [0.0], [0.0], [0.0], [0.0], [0.0], [0.0], [0.0], [0.0], [0.0], [0.0], [0.0], [0.57], [0.0], [0.0], [0.0], [0.0], [0.0], [0.0], [0.0], [0.0], [0.0], [0.0], [0.0], [0.0], [0.0], [0.0], [0.0], [0.0], [0.0], [0.0]]}

Sum of the work: 0.57 eV. Energy above the relaxed shape: 0.54 eV

FCC/N=C/c1cccs1:

{"atoms": ["F", "C", "C", "N", "C", "C", "C", "C", "C", "S", "H", "H", "H", "H", "H", "H", "H", "H"],
 "positions": [[2.44, 0.72, -1.99], [3.05, -0.32, -1.45], [1.91, -1.23, -0.99], [1.06, -0.76, 0.1], [-0.18, -0.43, -0.32], [-1.03, 0.24, 0.54], [-2.41, 0.52, 0.25], [-3.09, 1.11, 1.38], [-2.23, 1.28, 2.48], [-0.61, 0.61, 2.22], [3.49, 0.06, -0.43], [3.7, -0.88, -2.0], [2.39, -2.22, -0.5], [1.34, -1.61, -1.84], [-0.46, -0.68, -1.38], [-2.78, 0.37, -0.71], [-4.02, 1.49, 1.39], [-2.43, 1.67, 3.46]],
 "displacements": [[-0.01, -0.01, 0.03], [0.05, 0.02, -0.12], [0.0, 0.09, -0.02], [0.02, -0.02, 0.07], [-0.04, 0.0, 0.03], [0.06, 0.05, -0.01], [-0.03, -0.04, -0.01], [-0.05, -0.05, 0.02], [0.0, 0.05, 0.02], [0.07, 0.03, 0.05], [0.0, 0.01, 0.01], [-0.04, -0.07, -0.02], [0.0, -0.02, 0.04], [-0.04, 0.0, 0.04], [0.03, -0.05, -0.02], [0.05, -0.03, 0.0], [0.04, -0.03, 0.05], [0.04, 0.03, 0.03]],
 "forces": [[-0.19, 2.08, -2.01], [-2.32, -0.09, 6.24], [1.22, -4.04, 1.68], [-2.27, 1.52, -2.03], [4.48, -1.68, -0.95], [-4.03, 0.85, 1.54], [2.77, 0.62, 3.38], [4.99, -0.99, 0.51], [0.29, -1.24, -1.6], [-1.59, 0.48, -1.24], [-0.03, -0.65, -1.89], [1.74, -0.71, -1.9], [-0.63, 2.05, -1.27], [0.0, 0.37, -0.08], [-0.01, 0.48, 1.16], [-0.89, -0.31, -1.58], [-3.24, 1.07, -0.1], [-0.28, 0.19, 0.16]],
 "work": [[0.04], [0.43], [0.2], [0.11], [0.1], [0.11], [0.07], [0.09], [0.05], [0.08], [0.01], [-0.01], [0.05], [0.0], [0.02], [0.02], [0.08], [0.0]]}

Sum of the work: 1.46 eV. Energy above the relaxed shape: 1.49 eV

O=CC[C@H](C(=O)O)c1ccc(Cl)cc1:

{"atoms": ["O", "C", "C", "C", "C", "O", "O", "C", "C", "C", "C", "Cl", "C", "C", "H", "H", "H", "H", "H", "H", "H", "H", "H"],
 "positions": [[3.55, -0.69, -1.18], [2.93, -1.54, -0.78], [1.45, -1.4, -0.3], [0.99, 0.09, -0.39], [1.76, 0.85, 0.55], [2.24, 0.49, 1.57], [1.78, 2.18, 0.05], [-0.47, 0.17, -0.19], [-1.02, -0.15, 1.13], [-2.44, -0.03, 1.34], [-3.21, 0.35, 0.38], [-4.85, 0.43, 0.76], [-2.73, 0.78, -0.91], [-1.48, 0.5, -1.18], [3.34, -2.52, -0.7], [0.82, -2.05, -0.98], [1.37, -1.75, 0.79], [1.22, 0.35, -1.42], [2.31, 2.68, 0.78], [-0.28, -0.45, 1.96], [-2.69, -0.3, 2.32], [-3.43, 1.06, -1.62], [-1.03, 0.89, -2.15]],
 "displacements": [[-0.02, -0.03, -0.02], [0.04, 0.03, -0.04], [0.0, 0.01, 0.03], [0.01, 0.06, 0.05], [0.01, -0.05, 0.03], [0.02, -0.04, 0.0], [-0.04, 0.0, -0.05], [0.03, 0.01, -0.05], [-0.02, -0.01, 0.0], [-0.08, 0.0, -0.06], [0.01, -0.04, -0.01], [0.06, -0.09, 0.03], [0.02, 0.08, -0.04], [-0.1, -0.09, -0.05], [0.04, 0.06, -0.04], [-0.02, 0.01, -0.02], [0.02, 0.02, 0.1], [0.05, -0.06, 0.02], [0.01, 0.01, 0.0], [0.05, 0.01, 0.05], [0.06, -0.03, -0.06], [0.0, 0.03, 0.02], [-0.02, 0.05, -0.04]],
 "forces": [[4.62, 6.7, -3.08], [-5.97, -4.93, 3.35], [0.29, -0.78, 0.47], [-0.4, -3.31, -1.98], [-0.46, 3.49, -1.63], [0.82, -0.14, 1.38], [1.91, -0.27, 3.3], [-3.66, -0.67, 2.81], [1.69, 0.5, -1.79], [5.98, -1.81, 2.88], [-2.25, 2.2, -4.0], [-1.52, 0.25, -0.14], [-2.28, -2.05, 3.49], [6.0, 1.56, -1.46], [0.39, -1.66, 0.18], [0.53, 0.6, 0.93], [0.05, 0.27, -1.75], [0.16, 0.67, -0.13], [-1.32, -0.95, -1.89], [-1.52, 0.57, -1.23], [-1.13, -0.15, 0.82], [-1.23, 0.79, -1.42], [-0.7, -0.88, 0.91]],
 "work": [[0.12], [0.26], [0.0], [0.15], [0.11], [-0.01], [0.12], [0.13], [0.02], [0.33], [0.04], [0.06], [0.17], [0.33], [0.05], [0.01], [0.08], [0.02], [0.01], [0.07], [0.06], [0.0], [0.03]]}

Sum of the work: 2.15 eV. Energy above the relaxed shape: 2.10 eV